Conformers, calculated (gas phase, atoms numbered as in the SMILES, hydrogens last, machine-learned potential, ±0.1 kcal/mol)

O=S(=O)([C@H]1CC[C@@H]1C(F)F)[C@]1(Cl)CCCO1

conformer: shape | relative energy (kcal/mol)
1: O1-S2-C4-C5 74°; C6-C7-C8-F9 -51°; O1-S2-C11-Cl12 60° | 0.00
2: O1-S2-C4-C5 -30°; C6-C7-C8-F9 67°; O1-S2-C11-Cl12 55° | 0.25
3: O1-S2-C4-C5 -27°; C6-C7-C8-F9 67°; O1-S2-C11-Cl12 57° | 0.26
4: O1-S2-C4-C5 70°; C6-C7-C8-F9 66°; O1-S2-C11-Cl12 55° | 0.40

O=C(Nc1cccnc1)Nc1nccs1

1: O1-C2-N3-C4 0°; C2-N3-C4-C5 0°; O1-C2-N10-C11 180°; C2-N10-C11-N12 0°; hydrogen bond N3-H···N12 1.89 Å | 0.00
2: O1-C2-N3-C4 0°; C2-N3-C4-C5 -180°; O1-C2-N10-C11 -180°; C2-N10-C11-N12 0°; hydrogen bond N3-H···N12 1.89 Å | 1.26
3: O1-C2-N3-C4 -3°; C2-N3-C4-C5 11°; O1-C2-N10-C11 1°; C2-N10-C11-N12 -180° | 3.29
4: O1-C2-N3-C4 2°; C2-N3-C4-C5 167°; O1-C2-N10-C11 2°; C2-N10-C11-N12 177° | 4.69
5: O1-C2-N3-C4 4°; C2-N3-C4-C5 10°; O1-C2-N10-C11 -171°; C2-N10-C11-N12 -159° | 6.45

CC(=O)NC=C=CCl

1: C1-C2-N4-C5 1°; C2-N4-C5-C6 180° | 0.00
2: C1-C2-N4-C5 0°; C2-N4-C5-C6 13° | 0.81

C=C[C@]1(OCN(N)[C@H]2OC[C@H](C)C[C@@H]2C(N)=O)CCC[C@H]1NC

1: C1-C2-C3-O4 133°; C2-C3-O4-C5 -69°; C3-O4-C5-N6 160°; O4-C5-N6-N7 71°; C5-N6-N7-H29 50°; N6 on C8 equatorial; C12 on C11 equatorial; C15 on C14 equatorial | 0.00
2: C1-C2-C3-O4 150°; C2-C3-O4-C5 -64°; C3-O4-C5-N6 158°; O4-C5-N6-N7 75°; C5-N6-N7-H29 51°; N6 on C8 equatorial; C12 on C11 equatorial; C15 on C14 equatorial | 0.87
3: C1-C2-C3-O4 -13°; C2-C3-O4-C5 -77°; C3-O4-C5-N6 168°; O4-C5-N6-N7 73°; C5-N6-N7-H29 -51°; N6 on C8 equatorial; C12 on C11 equatorial; C15 on C14 equatorial | 5.39
4: C1-C2-C3-O4 -14°; C2-C3-O4-C5 -71°; C3-O4-C5-N6 -83°; O4-C5-N6-N7 -67°; C5-N6-N7-H29 -172° | 8.55
5: C1-C2-C3-O4 -5°; C2-C3-O4-C5 -75°; C3-O4-C5-N6 154°; O4-C5-N6-N7 64°; C5-N6-N7-H29 -31°; N6 on C8 equatorial; C12 on C11 equatorial; C15 on C14 equatorial; hydrogen bond N7-H···O4 2.15 Å | 9.18

C=C[C@]1(OCN(N)[C@@H]2OC[C@H](C)C[C@H]2C(N)=O)CCC[C@@H]1NC

1: C1-C2-C3-O4 17°; C2-C3-O4-C5 71°; C3-O4-C5-N6 -179°; O4-C5-N6-N7 67°; C5-N6-N7-H29 56°; N6 on C8 equatorial; C12 on C11 axial; C15 on C14 equatorial | 0.00
2: C1-C2-C3-O4 -19°; C2-C3-O4-C5 -71°; C3-O4-C5-N6 -176°; O4-C5-N6-N7 66°; C5-N6-N7-H29 -82°; N6 on C8 axial; C12 on C11 equatorial; C15 on C14 axial; hydrogen bond N16-H···O9 2.08 Å | 1.74
3: C1-C2-C3-O4 19°; C2-C3-O4-C5 72°; C3-O4-C5-N6 -175°; O4-C5-N6-N7 70°; C5-N6-N7-H29 -70° | 3.74
4: C1-C2-C3-O4 -114°; C2-C3-O4-C5 54°; C3-O4-C5-N6 145°; O4-C5-N6-N7 -77°; C5-N6-N7-H29 -161°; N6 on C8 axial; C12 on C11 equatorial; C15 on C14 axial | 4.85
5: C1-C2-C3-O4 -7°; C2-C3-O4-C5 161°; C3-O4-C5-N6 179°; O4-C5-N6-N7 66°; C5-N6-N7-H29 81°; N6 on C8 axial; C12 on C11 equatorial; C15 on C14 axial; hydrogen bond N16-H···O9 2.10 Å | 5.14

O=C1N[C@H]([C@H]2CO2)[C@H]1Cl

1: N3-C4-C5-C6 -26° | 0.00
2: N3-C4-C5-C6 -141° | 0.60
3: N3-C4-C5-C6 103° | 1.11